# Acidities (calculated, gas phase, 298.15 K, ±0.03 eV)

## CC(=O)Nc1cccc(NCC(F)(F)F)c1

| ion formed | atom | deprotonation enthalpy (eV) |
| --- | --- | --- |
| CC(=O)[N-]c1cccc(NCC(F)(F)F)c1 | N | 14.962 |
| CC(=O)Nc1cccc([N-]CC(F)(F)F)c1 | N | 15.068 |
| [CH2-]C(=O)Nc1cccc(NCC(F)(F)F)c1 | C | 15.805 |

## OB(O)CC(=S)OCC1CCC1

| ion formed | atom | deprotonation enthalpy (eV) |
| --- | --- | --- |
| [O-]B(O)CC(=S)OCC1CCC1 | O | 15.129 |